**Bonds broken and formed, computed (gas phase, 298.15 K, bond dissociation enthalpies in kJ/mol, ±2 kJ/mol)**

FC(F)c1csnn1 + [H][H] → FCc1csnn1 + F; broken C-F in FC(F)c1csnn1 453.6, H-H in [H][H] 435.4; formed C-H in FCc1csnn1 376.5, F-H in F 570.3; ΔH 889.0 - 946.8 = -57.8 kJ/mol

C#CC(C)CCCl + Br → ClCBr + C#CC(C)C; broken C-C in C#CC(C)CCCl 378.7, Br-H in Br 364.7; formed C-Br in ClCBr 270.5, C-H in C#CC(C)C 429.9; ΔH 743.4 - 700.4 = 43.0 kJ/mol

N#CCCOB(O)O + N → N#CCN + COB(O)O; broken C-C in N#CCCOB(O)O 339.5, N-H in N 448.6; formed C-N in N#CCN 325.7, C-H in COB(O)O 408.5; ΔH 788.1 - 734.2 = 53.9 kJ/mol

NS(=O)(=O)c1nnco1 + ClCl → NS(=O)(=O)c1nnc(Cl)o1 + Cl; broken C-H in NS(=O)(=O)c1nnco1 509.9, Cl-Cl in ClCl 242.0; formed C-Cl in NS(=O)(=O)c1nnc(Cl)o1 420.1, H-Cl in Cl 431.1; ΔH 751.9 - 851.2 = -99.3 kJ/mol